Conformers (calculated, gas phase, atoms numbered as in the SMILES, hydrogens last, ±0.4 kJ/mol)

**O=C[C@H](Br)/C=C\c1cccs1**

conformer	shape	energy above the lowest (kJ/mol)
1	O1-C2-C3-Br4 120°; C2-C3-C5-C6 -146°; C5-C6-C7-C8 -31°	0.00
2	O1-C2-C3-Br4 -127°; C2-C3-C5-C6 -104°; C5-C6-C7-C8 32°	0.64
3	O1-C2-C3-Br4 -114°; C2-C3-C5-C6 -144°; C5-C6-C7-C8 -30°	2.05
4	O1-C2-C3-Br4 127°; C2-C3-C5-C6 -116°; C5-C6-C7-C8 44°	6.24

**O=C/C=C\[C@H](O)c1cccs1**

conformer	shape	energy above the lowest (kJ/mol)
1	O1-C2-C3-C4 -10°; C3-C4-C5-O6 -148°; C4-C5-O6-H16 -175°; C4-C5-C7-C8 -104°	0.00
2	O1-C2-C3-C4 19°; C3-C4-C5-O6 -74°; C4-C5-O6-H16 70°; C4-C5-C7-C8 -94°; hydrogen bond O6-H···O1 2.01 Å	0.78
3	O1-C2-C3-C4 7°; C3-C4-C5-O6 33°; C4-C5-O6-H16 -57°; C4-C5-C7-C8 -116°; hydrogen bond O6-H···O1 1.80 Å	3.72
4	O1-C2-C3-C4 -179°; C3-C4-C5-O6 -139°; C4-C5-O6-H16 -170°; C4-C5-C7-C8 -116°	4.22

**C[C@H]1C[C@H](O)N[C@H]1S(=O)(=O)c1ccccn1**

conformer	shape	energy above the lowest (kJ/mol)
1	C3-C4-O5-H24 -80°; N6-C7-S8-O9 -54°; C7-S8-C11-C12 -136°	0.00
2	C3-C4-O5-H24 -82°; N6-C7-S8-O9 50°; C7-S8-C11-C12 -126°; hydrogen bond N6-H···N16 2.18 Å	2.23
3	C3-C4-O5-H24 -165°; N6-C7-S8-O9 172°; C7-S8-C11-C12 127°	10.71
4	C3-C4-O5-H24 77°; N6-C7-S8-O9 51°; C7-S8-C11-C12 -125°; hydrogen bond N6-H···N16 2.18 Å	11.43

**C[C@H]1C[C@@H](O)N[C@@H]1S(=O)(=O)c1ccccn1**

conformer	shape	energy above the lowest (kJ/mol)
1	C3-C4-O5-H24 77°; N6-C7-S8-O9 -44°; C7-S8-C11-C12 128°; hydrogen bond N6-H···N16 2.29 Å	0.00
2	C3-C4-O5-H24 75°; N6-C7-S8-O9 -72°; C7-S8-C11-C12 133°	1.24
3	C3-C4-O5-H24 69°; N6-C7-S8-O9 171°; C7-S8-C11-C12 -140°	1.63
4	C3-C4-O5-H24 64°; N6-C7-S8-O9 -83°; C7-S8-C11-C12 -130°	4.57
5	C3-C4-O5-H24 164°; N6-C7-S8-O9 -44°; C7-S8-C11-C12 -126°	5.93

**C=C[C@H](O/C=C/Br)[Si](C)(C)C**

conformer	shape	energy above the lowest (kJ/mol)
1	C1-C2-C3-O4 13°; C2-C3-O4-C5 78°; C3-O4-C5-C6 -5°; C2-C3-Si8-C9 65°	0.00
2	C1-C2-C3-O4 13°; C2-C3-O4-C5 74°; C3-O4-C5-C6 172°; C2-C3-Si8-C9 64°	2.96
3	C1-C2-C3-O4 -136°; C2-C3-O4-C5 68°; C3-O4-C5-C6 169°; C2-C3-Si8-C9 57°	5.39
4	C1-C2-C3-O4 9°; C2-C3-O4-C5 145°; C3-O4-C5-C6 3°; C2-C3-Si8-C9 61°	7.60
5	C1-C2-C3-O4 8°; C2-C3-O4-C5 143°; C3-O4-C5-C6 160°; C2-C3-Si8-C9 -176°	9.27

**C=C[C@H](O/C=C\Br)[Si](C)(C)C**

conformer	shape	energy above the lowest (kJ/mol)
1	C1-C2-C3-O4 12°; C2-C3-O4-C5 73°; C3-O4-C5-C6 -178°; C2-C3-Si8-C9 -174°	0.00
2	C1-C2-C3-O4 -135°; C2-C3-O4-C5 67°; C3-O4-C5-C6 176°; C2-C3-Si8-C9 58°	2.86